**Reaction enthalpies from bond strengths (computed, isolated molecules, 298.15 K, bond dissociation enthalpies in kcal/mol, machine-learned potential, ±0.5 kcal/mol)**

CC(C)CC(F)(F)F + water, O → OCC(F)(F)F + propane, CCC
Broken: C-C in CC(C)CC(F)(F)F 90.7, O-H in water, O 118.6
Formed: C-O in OCC(F)(F)F 95.1, C-H in propane, CCC 98.4
ΔH = 209.3 - 193.5 = 15.8 kcal/mol